# Calculated enthalpies of homolysis of C=Cc1c(S)cccc1Br (gas phase, 298.15 K, machine-learned potential, ±0.02 eV)

bond: radicals formed | enthalpy of homolysis (eV)
- C-Br: C=Cc1[c]cccc1S + [Br] | 3.426
- S-H: C=Cc1c([S])cccc1Br + [H] | 3.540
- C-S: C=Cc1[c]cccc1Br + [SH] | 3.667
- C-H: C=[C]c1c(S)cccc1Br + [H] | 4.291
- C-H: [CH]=Cc1c(S)cccc1Br + [H] | 4.805
- C-H: C=Cc1c(S)c[c]cc1Br + [H] | 4.901
- C-H: C=Cc1c(S)[c]ccc1Br + [H] | 4.933
- C-H: C=Cc1c(Br)[c]ccc1S + [H] | 4.943
- C-C: [CH]=C + Sc1[c]c(Br)ccc1 | 4.956